**Calculated isomers (isolated molecules, 298.15 K, ±1.2 kJ/mol)**

C15H12ClF:

isomer,relative enthalpy (kJ/mol)
Fc1ccc(C/C=C\c2ccc(Cl)cc2)cc1,7.0
Fc1ccc(C/C=C/c2ccc(Cl)cc2)cc1,0.0

C13H14F3NO:

isomer,relative enthalpy (kJ/mol)
C=C[C@H](OC/C=C\C(F)(F)F)c1ccc(N)cc1,13.4
C=C[C@H](OC/C=C/C(F)(F)F)c1ccc(N)cc1,0.0

C9H8F3N3O4S:

isomer,relative enthalpy (kJ/mol)
COC(=O)[C@H]1c2sncc2O[C@H](C(N)=O)N1C(F)(F)F,10.9
COC(=O)[C@H]1c2sncc2O[C@@H](C(N)=O)N1C(F)(F)F,0.0

C14H19NO:

isomer,relative enthalpy (kJ/mol)
c1cc(O[C@H]2CCC[C@H]3CC[C@@H]3C2)ccn1,7.6
c1cc(O[C@H]2CCC[C@@H]3CC[C@H]3C2)ccn1,5.7
c1cc(O[C@H]2CCC[C@@H]3CC[C@@H]3C2)ccn1,3.7
c1cc(O[C@H]2CCC[C@H]3CC[C@H]3C2)ccn1,0.0